Conformers, calculated (isolated molecules, atoms numbered as in the SMILES, hydrogens last, ±0.1 kcal/mol)

O=[N+]([O-])[C@H]1C[C@H](Cc2ccccc2)CO1

conformer	shape	energy above the lowest (kcal/mol)
1	O1-N2-C4-C5 -93°; C5-C6-C7-C8 63°; C6-C7-C8-C9 -104°	0.00
2	O1-N2-C4-C5 -94°; C5-C6-C7-C8 -177°; C6-C7-C8-C9 -72°	0.15
3	O1-N2-C4-C5 -91°; C5-C6-C7-C8 -179°; C6-C7-C8-C9 -75°	0.62
4	O1-N2-C4-C5 84°; C5-C6-C7-C8 -55°; C6-C7-C8-C9 -92°	0.69
5	O1-N2-C4-C5 -90°; C5-C6-C7-C8 64°; C6-C7-C8-C9 -104°	0.75

O=[N+]([O-])[C@H]1C[C@@H](Cc2ccccc2)CO1

conformer	shape	energy above the lowest (kcal/mol)
1	O1-N2-C4-C5 -108°; C5-C6-C7-C8 -60°; C6-C7-C8-C9 -75°	0.00
2	O1-N2-C4-C5 -92°; C5-C6-C7-C8 179°; C6-C7-C8-C9 -100°	0.38
3	O1-N2-C4-C5 88°; C5-C6-C7-C8 -63°; C6-C7-C8-C9 -76°	0.39
4	O1-N2-C4-C5 84°; C5-C6-C7-C8 60°; C6-C7-C8-C9 -91°	1.34

CC(=O)N[C@H](c1cccs1)c1ccccc1C

conformer	shape	energy above the lowest (kcal/mol)
1	C1-C2-N4-C5 179°; C2-N4-C5-C6 -149°; N4-C5-C6-C7 -108°; N4-C5-C11-C12 25°	0.00
2	C1-C2-N4-C5 -180°; C2-N4-C5-C6 -97°; N4-C5-C6-C7 -2°; N4-C5-C11-C12 93°	0.69
3	C1-C2-N4-C5 -174°; C2-N4-C5-C6 -146°; N4-C5-C6-C7 -152°; N4-C5-C11-C12 -122°	0.84
4	C1-C2-N4-C5 13°; C2-N4-C5-C6 -164°; N4-C5-C6-C7 -109°; N4-C5-C11-C12 22°	1.79

COC(=O)[C@H]1[C@H](O/C=N/O)[C@H](SC)N[C@]23CCC[C@H]2CCC[C@@H]13

conformer	shape	energy above the lowest (kcal/mol)
1	C1-O2-C3-O4 1°; O2-C3-C5-C6 -2°; C5-C6-O7-C8 82°; C6-O7-C8-N9 -3°; C8-N9-O10-H30 -179°; C3 on C5 axial; O7 on C6 axial; S12 on C11 equatorial; C16 on C15 axial; C19 on C15 equatorial; C22 on C23 equatorial; N14 on C15 equatorial; C16 on C15 axial; C18 on C19 equatorial; C5 on C23 equatorial	0.00
2	C1-O2-C3-O4 -2°; O2-C3-C5-C6 166°; C5-C6-O7-C8 131°; C6-O7-C8-N9 -6°; C8-N9-O10-H30 180°; C3 on C5 axial; O7 on C6 axial; S12 on C11 equatorial; C16 on C15 axial; C19 on C15 equatorial; C22 on C23 equatorial; N14 on C15 equatorial; C16 on C15 axial; C18 on C19 equatorial; C5 on C23 equatorial	0.66
3	C1-O2-C3-O4 2°; O2-C3-C5-C6 -1°; C5-C6-O7-C8 131°; C6-O7-C8-N9 -5°; C8-N9-O10-H30 179°; C3 on C5 axial; O7 on C6 axial; S12 on C11 equatorial; C16 on C15 axial; C19 on C15 equatorial; C22 on C23 equatorial; N14 on C15 equatorial; C16 on C15 axial; C18 on C19 equatorial; C5 on C23 equatorial	1.59
4	C1-O2-C3-O4 -2°; O2-C3-C5-C6 140°; C5-C6-O7-C8 81°; C6-O7-C8-N9 -3°; C8-N9-O10-H30 -179°	3.43
5	C1-O2-C3-O4 -2°; O2-C3-C5-C6 142°; C5-C6-O7-C8 158°; C6-O7-C8-N9 4°; C8-N9-O10-H30 178°	3.64